# Proton affinities (calculated, isolated molecules, 298.15 K, ±0.6 kcal/mol)

## CC(=O)NCCc1cccc(C2CC2)c1

ion formed: atom; proton affinity (kcal/mol)
- CC(=[OH+])NCCc1cccc(C2CC2)c1: O; 217.9

## COCS(=O)(=O)NCNC(C)=O

- COCS(=O)(=O)NCNC(C)=[OH+]: O; 217.3